## Deprotonation enthalpies, calculated (gas phase, 298.15 K, ±1.9 kJ/mol)

### O=C(C=CO)CCF

ion formed: atom, deprotonation enthalpy (kJ/mol)
- O=C(C=C[O-])CCF: O, 1407.8
- O=C(C=CO)[CH-]CF: C, 1451.7

### O=C(C=CO)CCO

- O=C(C=C[O-])CCO: O, 1397.3
- O=C(C=CO)[CH-]CO: C, 1460.0
- O=C(C=CO)CC[O-]: O, 1531.3

### O=C(C=CO)CCc1ccccc1

- O=C(C=C[O-])CCc1ccccc1: O, 1417.4
- O=C(C=CO)[CH-]Cc1ccccc1: C, 1466.0

### O=C(C=CO)CCl

- O=C(C=C[O-])CCl: O, 1398.7
- O=C(C=CO)[CH-]Cl: C, 1453.7

### O=C(C=CO)C[SiH3]

- O=C(C=C[O-])C[SiH3]: O, 1408.1
- O=C(C=CO)[CH-][SiH3]: C, 1443.2

### O=C(C=CO)Cc1ccc(C(F)(F)F)cc1

- O=C(C=CO)[CH-]c1ccc(C(F)(F)F)cc1: C, 1391.5
- O=C(C=C[O-])Cc1ccc(C(F)(F)F)cc1: O, 1393.8